Relaxed molecules: computed positions (Å); atoms in the order of the SMILES, hydrogens last

atom,x (Å),y (Å),z (Å)
O1,2.66,1.15,0.77
C2,1.68,0.48,0.10
C3,1.92,-0.15,-1.12
C4,0.89,-0.82,-1.76
C5,-0.38,-0.87,-1.19
C6,-0.62,-0.23,0.03
C7,-1.98,-0.29,0.58
C8,-2.44,0.49,1.56
Br9,-4.20,0.36,2.20
C10,0.42,0.43,0.67
H11,3.47,1.11,0.27
H12,2.91,-0.11,-1.57
H13,1.07,-1.32,-2.70
H14,-1.18,-1.39,-1.69
H15,-2.65,-1.00,0.13
H16,-1.86,1.26,2.07
H17,0.28,0.91,1.63

SMILES: Oc1cccc(/C=C/Br)c1

atom,x (Å),y (Å),z (Å)
O1,1.38,2.38,1.47
C2,0.49,1.74,0.97
C3,-0.01,2.09,-0.41
O4,-1.38,1.69,-0.52
C5,-1.87,1.70,-1.77
F6,-1.81,2.91,-2.33
F7,-1.21,0.87,-2.58
F8,-3.13,1.32,-1.71
C9,-0.08,0.52,1.68
O10,0.48,0.44,2.96
C11,0.23,-0.71,0.85
C12,1.54,-1.18,0.78
C13,1.85,-2.29,0.00
C14,0.84,-2.90,-0.71
F15,1.14,-3.96,-1.47
C16,-0.47,-2.46,-0.67
C17,-0.77,-1.35,0.12
H18,0.60,1.56,-1.14
H19,0.09,3.17,-0.56
H20,-1.16,0.64,1.75
H21,1.12,1.16,3.03
H22,2.31,-0.70,1.37
H23,2.86,-2.67,-0.05
H24,-1.23,-2.97,-1.24
H25,-1.79,-0.99,0.17

SMILES: O=C(COC(F)(F)F)[C@H](O)c1ccc(F)cc1